**Enthalpies of homolysis of CC(CCO)C(=O)NCCc1ccccc1 (calculated, isolated molecules, 298.15 K, machine-learned potential, ±3 kJ/mol)**

bond	radicals formed	enthalpy of homolysis (kJ/mol)
C-C	methyl radical ([CH3]) + O=C([CH]CCO)NCCc1ccccc1	352
C-C	C[CH]C(=O)NCCc1ccccc1 + [CH2]CO	360
C-C	[CH2]C(C)C(=O)NCCc1ccccc1 + [CH2]O	377
C-O	[CH2]CC(C)C(=O)NCCc1ccccc1 + hydroxyl radical ([OH])	406
C-C	C[CH]CCO + O=[C]NCCc1ccccc1	377
C-N	CC([C]=O)CCO + [NH]CCc1ccccc1	422
C-N	CC(CCO)C([NH])=O + [CH2]Cc1ccccc1	419
C-C	[CH2]NC(=O)C(C)CCO + benzyl radical ([CH2]c1ccccc1)	313
C-C	[CH2]CNC(=O)C(C)CCO + phenyl radical ([c]1ccccc1)	444
C-H	[CH2]C(CCO)C(=O)NCCc1ccccc1 + hydrogen atom ([H])	425
C-H	C[C](CCO)C(=O)NCCc1ccccc1 + hydrogen atom ([H])	390
C-H	CC([CH]CO)C(=O)NCCc1ccccc1 + hydrogen atom ([H])	412
C-H	CC(C[CH]O)C(=O)NCCc1ccccc1 + hydrogen atom ([H])	399
O-H	CC(CC[O])C(=O)NCCc1ccccc1 + hydrogen atom ([H])	446
N-H	CC(CCO)C(=O)[N]CCc1ccccc1 + hydrogen atom ([H])	459
C-H	CC(CCO)C(=O)N[CH]Cc1ccccc1 + hydrogen atom ([H])	410
C-H	CC(CCO)C(=O)NC[CH]c1ccccc1 + hydrogen atom ([H])	390
C-H	CC(CCO)C(=O)NCCc1[c]cccc1 + hydrogen atom ([H])	469
C-H	CC(CCO)C(=O)NCCc1c[c]ccc1 + hydrogen atom ([H])	470
C-H	CC(CCO)C(=O)NCCc1cc[c]cc1 + hydrogen atom ([H])	472